## Bond lengths and angles, computed (gas phase, atoms numbered as in the SMILES, hydrogens last)

### CCC(=O)C(=O)Cc1ccccc1

{"bond": "C1-C2", "length_angstrom": 1.516}
{"bond": "C2-C3", "length_angstrom": 1.501}
{"bond": "C3=O4", "length_angstrom": 1.211}
{"bond": "C3-C5", "length_angstrom": 1.539}
{"bond": "C5=O6", "length_angstrom": 1.210}
{"bond": "C5-C7", "length_angstrom": 1.509}
{"bond": "C7-C8", "length_angstrom": 1.512}
{"bond": "C8:C9", "length_angstrom": 1.394}
{"bond": "C9:C10", "length_angstrom": 1.391}
{"bond": "C10:C11", "length_angstrom": 1.390}
{"bond": "C11:C12", "length_angstrom": 1.391}
{"bond": "C12:C13", "length_angstrom": 1.390}
{"bond": "C13:C8", "length_angstrom": 1.395}

{"angle": "C1-C2-C3", "value_degrees": 112.8}
{"angle": "C2-C3-O4", "value_degrees": 124.3}
{"angle": "C2-C3-C5", "value_degrees": 116.5}
{"angle": "O4-C3-C5", "value_degrees": 119.2}
{"angle": "C3-C5-O6", "value_degrees": 119.5}
{"angle": "C3-C5-C7", "value_degrees": 116.5}
{"angle": "O6-C5-C7", "value_degrees": 124.0}
{"angle": "C5-C7-C8", "value_degrees": 108.6}
{"angle": "C7-C8-C9", "value_degrees": 121.0}
{"angle": "C7-C8-C13", "value_degrees": 119.8}
{"angle": "C9-C8-C13", "value_degrees": 119.2}
{"angle": "C8-C9-C10", "value_degrees": 120.4}
{"angle": "C9-C10-C11", "value_degrees": 120.2}
{"angle": "C10-C11-C12", "value_degrees": 119.7}

### CCC(=O)C(=O)N(C)C

{"bond": "C1-C2", "length_angstrom": 1.516}
{"bond": "C2-C3", "length_angstrom": 1.504}
{"bond": "C3=O4", "length_angstrom": 1.211}
{"bond": "C3-C5", "length_angstrom": 1.533}
{"bond": "C5=O6", "length_angstrom": 1.225}
{"bond": "C5-N7", "length_angstrom": 1.350}
{"bond": "N7-C8", "length_angstrom": 1.450}
{"bond": "N7-C9", "length_angstrom": 1.450}

{"angle": "C1-C2-C3", "value_degrees": 112.8}
{"angle": "C2-C3-O4", "value_degrees": 123.8}
{"angle": "C2-C3-C5", "value_degrees": 114.8}
{"angle": "O4-C3-C5", "value_degrees": 121.2}
{"angle": "C3-C5-O6", "value_degrees": 116.9}
{"angle": "C3-C5-N7", "value_degrees": 118.8}
{"angle": "O6-C5-N7", "value_degrees": 124.3}
{"angle": "C5-N7-C8", "value_degrees": 118.6}
{"angle": "C5-N7-C9", "value_degrees": 125.5}
{"angle": "C8-N7-C9", "value_degrees": 115.7}

### CCC(=O)C(=O)S

{"bond": "C1-C2", "length_angstrom": 1.516}
{"bond": "C2-C3", "length_angstrom": 1.500}
{"bond": "C3=O4", "length_angstrom": 1.207}
{"bond": "C3-C5", "length_angstrom": 1.550}
{"bond": "C5=O6", "length_angstrom": 1.205}
{"bond": "C5-S7", "length_angstrom": 1.759}

{"angle": "C1-C2-C3", "value_degrees": 112.6}
{"angle": "C2-C3-O4", "value_degrees": 124.5}
{"angle": "C2-C3-C5", "value_degrees": 114.9}
{"angle": "O4-C3-C5", "value_degrees": 120.7}
{"angle": "C3-C5-O6", "value_degrees": 120.3}
{"angle": "C3-C5-S7", "value_degrees": 116.3}
{"angle": "O6-C5-S7", "value_degrees": 123.4}

### CCC(=O)C(=O)c1ccc(N)cc1

{"bond": "C1-C2", "length_angstrom": 1.516}
{"bond": "C2-C3", "length_angstrom": 1.505}
{"bond": "C3=O4", "length_angstrom": 1.211}
{"bond": "C3-C5", "length_angstrom": 1.535}
{"bond": "C5=O6", "length_angstrom": 1.219}
{"bond": "C5-C7", "length_angstrom": 1.472}
{"bond": "C7:C8", "length_angstrom": 1.400}
{"bond": "C8:C9", "length_angstrom": 1.379}
{"bond": "C9:C10", "length_angstrom": 1.402}
{"bond": "C10-N11", "length_angstrom": 1.383}
{"bond": "C10:C12", "length_angstrom": 1.398}
{"bond": "C12:C13", "length_angstrom": 1.384}
{"bond": "C13:C7", "length_angstrom": 1.398}

{"angle": "C1-C2-C3", "value_degrees": 112.9}
{"angle": "C2-C3-O4", "value_degrees": 123.8}
{"angle": "C2-C3-C5", "value_degrees": 115.4}
{"angle": "O4-C3-C5", "value_degrees": 120.7}
{"angle": "C3-C5-O6", "value_degrees": 116.6}
{"angle": "C3-C5-C7", "value_degrees": 120.3}
{"angle": "O6-C5-C7", "value_degrees": 123.0}
{"angle": "C5-C7-C8", "value_degrees": 118.0}
{"angle": "C5-C7-C13", "value_degrees": 123.3}
{"angle": "C8-C7-C13", "value_degrees": 118.7}
{"angle": "C7-C8-C9", "value_degrees": 120.9}
{"angle": "C8-C9-C10", "value_degrees": 120.3}
{"angle": "C9-C10-N11", "value_degrees": 120.3}
{"angle": "C9-C10-C12", "value_degrees": 119.0}

### CN(C)C(=O)C(=O)C=O

{"bond": "C1-N2", "length_angstrom": 1.447}
{"bond": "N2-C3", "length_angstrom": 1.449}
{"bond": "N2-C4", "length_angstrom": 1.342}
{"bond": "C4=O5", "length_angstrom": 1.223}
{"bond": "C4-C6", "length_angstrom": 1.519}
{"bond": "C6=O7", "length_angstrom": 1.209}
{"bond": "C6-C8", "length_angstrom": 1.522}
{"bond": "C8=O9", "length_angstrom": 1.204}

{"angle": "C1-N2-C3", "value_degrees": 116.7}
{"angle": "C1-N2-C4", "value_degrees": 124.2}
{"angle": "C3-N2-C4", "value_degrees": 119.1}
{"angle": "N2-C4-O5", "value_degrees": 126.1}
{"angle": "N2-C4-C6", "value_degrees": 120.2}
{"angle": "O5-C4-C6", "value_degrees": 113.6}
{"angle": "C4-C6-O7", "value_degrees": 124.4}
{"angle": "C4-C6-C8", "value_degrees": 115.6}
{"angle": "O7-C6-C8", "value_degrees": 119.8}
{"angle": "C6-C8-O9", "value_degrees": 121.4}

### CN(C)C(=O)C(=O)F

{"bond": "C1-N2", "length_angstrom": 1.451}
{"bond": "N2-C3", "length_angstrom": 1.450}
{"bond": "N2-C4", "length_angstrom": 1.347}
{"bond": "C4=O5", "length_angstrom": 1.217}
{"bond": "C4-C6", "length_angstrom": 1.525}
{"bond": "C6=O7", "length_angstrom": 1.183}
{"bond": "C6-F8", "length_angstrom": 1.333}

{"angle": "C1-N2-C3", "value_degrees": 116.1}
{"angle": "C1-N2-C4", "value_degrees": 118.4}
{"angle": "C3-N2-C4", "value_degrees": 125.4}
{"angle": "N2-C4-O5", "value_degrees": 125.9}
{"angle": "N2-C4-C6", "value_degrees": 116.8}
{"angle": "O5-C4-C6", "value_degrees": 117.2}
{"angle": "C4-C6-O7", "value_degrees": 127.3}
{"angle": "C4-C6-F8", "value_degrees": 110.7}
{"angle": "O7-C6-F8", "value_degrees": 121.8}